Geometry (computed, gas phase, Å, at the energy minimum)

43
C14H24N4O
H 1.11 3.00 -0.45
C 0.09 0.59 -1.25
H -1.63 -2.21 -2.52
H -1.98 -1.65 3.61
C 0.76 4.54 -2.74
H -0.06 -3.81 4.75
C -0.37 3.69 -3.30
H -1.14 3.04 -1.39
H -0.60 -1.35 4.69
C -0.69 -0.38 -2.11
N -0.47 -1.71 0.65
C -0.98 -2.27 -0.49
C -0.38 -3.90 3.71
H 2.29 1.89 -1.15
N -1.06 -3.77 0.96
C -0.54 -2.68 1.55
H 1.97 -3.06 2.57
C 1.47 2.55 -1.39
C 1.93 3.65 -2.34
H -1.44 -4.15 3.72
H -1.54 1.96 -2.73
C -0.90 -1.45 3.64
C -0.75 2.59 -2.32
H -0.61 0.16 0.48
H -0.06 3.23 -4.24
C 1.38 -2.26 3.02
N -1.35 -3.54 -0.34
C -1.12 -1.60 -1.77
O -0.60 0.96 -0.07
H 1.08 5.29 -3.47
H -1.25 4.31 -3.51
H -1.24 -4.67 1.36
H -0.86 -0.07 -3.13
H 2.36 3.19 -3.23
H 0.17 -4.73 3.27
H 1.58 -1.34 2.48
N 0.42 1.76 -2.02
H -0.72 -0.51 3.14
C -0.11 -2.58 2.98
H 1.04 0.11 -0.98
H 1.70 -2.14 4.06
H 2.72 4.24 -1.86
H 0.40 5.08 -1.86
SMILES: CC(C)(C)c1nc(/C=C\[C@H](O)N2CCCCC2)n[nH]1